Relaxed molecules, calculated positions (Å). Atoms in the order of the SMILES, hydrogens last

C=C/C=C(/C=O)COC

19
C=C/C=C(/C=O)COC
C 2.340 -2.033 -0.939
C 1.540 -1.213 -0.244
C 0.983 -0.009 -0.824
C 0.193 0.874 -0.179
C -0.305 2.023 -0.950
O -1.053 2.872 -0.512
C -0.227 0.721 1.261
O -1.039 -0.417 1.481
C -2.304 -0.290 0.865
H 2.595 -1.821 -1.969
H 2.750 -2.928 -0.496
H 1.277 -1.446 0.779
H 1.221 0.184 -1.867
H 0.048 2.067 -1.996
H -0.750 1.630 1.570
H 0.648 0.590 1.895
H -2.817 0.612 1.209
H -2.881 -1.167 1.141
H -2.216 -0.247 -0.224

FC(F)(F)O/C=C\Cc1cccs1

20
FC(F)(F)O/C=C\Cc1cccs1
F -0.817 -3.862 0.897
C 0.223 -3.369 1.573
F -0.018 -3.590 2.868
F 1.307 -4.033 1.227
O 0.430 -2.067 1.308
C -0.630 -1.218 1.605
C -0.545 0.075 1.323
C 0.627 0.736 0.661
C 0.285 1.275 -0.698
C 0.364 2.567 -1.138
C -0.024 2.718 -2.498
C -0.392 1.534 -3.066
S -0.274 0.237 -1.953
H -1.487 -1.682 2.066
H -1.406 0.682 1.566
H 1.455 0.031 0.591
H 0.964 1.576 1.271
H 0.694 3.379 -0.506
H -0.027 3.658 -3.028
H -0.730 1.354 -4.072

CC[C@@H](C=O)COC

20
CC[C@@H](C=O)COC
C 1.812 -0.990 0.384
C 0.806 -0.361 1.339
C 0.037 0.821 0.731
C 0.974 1.978 0.516
O 1.133 2.556 -0.533
C -0.702 0.478 -0.544
O -1.564 -0.606 -0.273
C -2.279 -0.991 -1.424
H 2.517 -0.252 -0.003
H 1.311 -1.451 -0.465
H 2.385 -1.764 0.889
H 0.081 -1.107 1.657
H 1.318 -0.008 2.238
H -0.690 1.154 1.480
H 1.548 2.280 1.413
H 0.004 0.218 -1.340
H -1.273 1.345 -0.895
H -1.601 -1.324 -2.216
H -2.885 -0.164 -1.808
H -2.932 -1.812 -1.142

C=C(C)/C=C\C(=O)OCCc1ccccc1

32
C=C(C)/C=C\C(=O)OCCc1ccccc1
C 3.260 -1.527 -4.332
C 2.626 -1.090 -3.232
C 1.152 -1.307 -3.058
C 3.424 -0.340 -2.259
C 3.139 0.096 -1.020
C 1.941 -0.194 -0.202
O 1.351 -1.245 -0.133
O 1.618 0.888 0.533
C 0.489 0.726 1.406
C -0.822 0.887 0.652
C -1.982 0.757 1.600
C -2.459 -0.504 1.962
C -3.499 -0.633 2.874
C -4.080 0.499 3.436
C -3.611 1.759 3.083
C -2.568 1.885 2.172
H 4.317 -1.355 -4.476
H 2.732 -2.071 -5.103
H 0.653 -0.376 -2.785
H 0.720 -1.667 -3.990
H 0.947 -2.021 -2.266
H 4.400 -0.053 -2.634
H 3.858 0.735 -0.528
H 0.539 -0.251 1.883
H 0.601 1.505 2.156
H -0.835 1.863 0.168
H -0.877 0.122 -0.121
H -2.011 -1.387 1.523
H -3.862 -1.615 3.141
H -4.892 0.401 4.142
H -4.058 2.644 3.514
H -2.208 2.868 1.895